Conformers (calculated, gas phase, atoms numbered as in the SMILES, hydrogens last, ±0.1 kcal/mol)

N#C[C@H]1C(=O)NC(=O)[C@H]1C1CCC1

conformer: shape | ΔE (kcal/mol)
1: C7-C9-C10-C11 -60° | 0.00
2: C7-C9-C10-C11 -171° | 0.41
3: C7-C9-C10-C11 -177° | 1.55

N#C[C@H]1C(=O)NC(=O)[C@@H]1C1CCC1

1: C7-C9-C10-C11 72° | 0.00
2: C7-C9-C10-C11 -171° | 0.03
3: C7-C9-C10-C11 59° | 0.25
4: C7-C9-C10-C11 -70° | 1.17
5: C7-C9-C10-C11 58° | 1.32

N#C[C@H]1C(=O)NC(=O)[C@H]1[C@H]1CO1

1: C7-C9-C10-C11 -31° | 0.00
2: C7-C9-C10-C11 -161° | 2.23
3: C7-C9-C10-C11 95° | 3.45
4: C7-C9-C10-C11 82° | 3.83

18
N#C[C@H]1C(=O)NC(=O)[C@H]1[C@H]1CO1 conformer 1, 0.00 kcal/mol
N 1.64 2.55 1.36
C 1.08 2.03 0.50
C 0.31 1.36 -0.55
C 1.20 0.58 -1.52
O 2.27 0.90 -1.96
N 0.49 -0.56 -1.85
C -0.66 -0.76 -1.11
O -1.44 -1.67 -1.27
C -0.74 0.34 -0.06
C -0.43 -0.21 1.31
C -0.74 -1.58 1.71
O 0.59 -1.20 1.34
H -0.17 2.14 -1.15
H 0.82 -1.22 -2.53
H -1.75 0.77 -0.06
H -0.35 0.54 2.08
H -1.23 -2.24 1.01
H -0.87 -1.79 2.76

18
N#C[C@H]1C(=O)NC(=O)[C@H]1[C@H]1CO1 conformer 2, 2.23 kcal/mol
N -0.50 -0.73 -2.79
C 0.16 -0.42 -1.90
C 0.96 -0.03 -0.74
C 1.48 1.41 -0.94
O 2.27 1.78 -1.76
N 0.85 2.18 0.01
C 0.01 1.50 0.88
O -0.69 2.01 1.72
C 0.15 0.01 0.58
C -1.17 -0.71 0.56
C -1.21 -2.16 0.71
O -1.57 -1.29 1.79
H 1.82 -0.69 -0.68
H 0.97 3.18 0.06
H 0.75 -0.42 1.38
H -1.97 -0.22 0.01
H -2.03 -2.71 0.27
H -0.29 -2.70 0.85

18
N#C[C@H]1C(=O)NC(=O)[C@H]1[C@H]1CO1 conformer 3, 3.45 kcal/mol
N -2.54 -1.85 0.25
C -1.52 -1.40 0.52
C -0.19 -0.90 0.89
C 0.93 -1.59 0.10
O 0.96 -2.71 -0.31
N 1.94 -0.65 -0.00
C 1.60 0.62 0.43
O 2.34 1.56 0.46
C 0.12 0.60 0.79
C -0.57 1.42 -0.27
C -1.20 0.86 -1.47
O -1.98 1.33 -0.36
H -0.03 -1.21 1.93
H 2.84 -0.87 -0.40
H -0.02 1.10 1.75
H -0.18 2.43 -0.32
H -1.23 -0.20 -1.64
H -1.26 1.48 -2.36

18
N#C[C@H]1C(=O)NC(=O)[C@H]1[C@H]1CO1 conformer 4, 3.83 kcal/mol
N -1.79 1.36 -1.80
C -1.34 1.11 -0.76
C -0.85 0.74 0.57
C -1.83 -0.31 1.13
O -2.95 -0.12 1.51
N -1.18 -1.53 1.07
C 0.16 -1.45 0.72
O 0.90 -2.38 0.57
C 0.51 0.03 0.64
C 1.61 0.32 -0.35
C 1.44 0.47 -1.79
O 1.61 1.62 -0.94
H -0.89 1.63 1.19
H -1.63 -2.40 1.29
H 0.91 0.27 1.63
H 2.58 -0.02 -0.01
H 2.29 0.26 -2.42
H 0.47 0.39 -2.25

N#C[C@H]1C(=O)NC(=O)[C@H]1[C@@H]1CO1

1: C7-C9-C10-C11 -88° | 0.00
2: C7-C9-C10-C11 155° | 1.57
3: C7-C9-C10-C11 20° | 2.01
4: C7-C9-C10-C11 8° | 2.53

18
N#C[C@H]1C(=O)NC(=O)[C@H]1[C@@H]1CO1 conformer 1, 0.00 kcal/mol
N -0.21 1.26 2.87
C -0.11 1.34 1.72
C 0.04 1.38 0.26
C 1.50 1.73 -0.06
O 2.05 2.79 0.10
N 2.08 0.58 -0.57
C 1.21 -0.48 -0.74
O 1.52 -1.58 -1.12
C -0.19 0.02 -0.41
C -1.00 -0.99 0.35
C -1.79 -1.98 -0.36
O -2.41 -0.83 0.23
H -0.61 2.17 -0.13
H 3.06 0.53 -0.80
H -0.69 0.18 -1.37
H -0.66 -1.21 1.36
H -1.78 -1.99 -1.44
H -2.02 -2.92 0.13

18
N#C[C@H]1C(=O)NC(=O)[C@H]1[C@@H]1CO1 conformer 2, 1.57 kcal/mol
N 1.96 2.34 -0.63
C 0.98 1.72 -0.63
C -0.30 1.03 -0.64
C -0.48 0.13 -1.88
O -0.05 0.31 -2.98
N -1.33 -0.88 -1.47
C -1.58 -0.92 -0.12
O -2.32 -1.69 0.44
C -0.70 0.14 0.55
C 0.39 -0.65 1.25
C 1.72 -0.16 1.59
O 1.51 -1.01 0.46
H -1.07 1.80 -0.75
H -1.69 -1.57 -2.11
H -1.29 0.67 1.29
H -0.02 -1.45 1.85
H 2.24 -0.64 2.42
H 2.03 0.85 1.36

18
N#C[C@H]1C(=O)NC(=O)[C@H]1[C@@H]1CO1 conformer 3, 2.01 kcal/mol
N 2.02 2.52 -0.24
C 0.97 2.03 -0.19
C -0.34 1.40 -0.09
C -0.84 0.90 -1.46
O -0.74 1.44 -2.52
N -1.49 -0.29 -1.20
C -1.39 -0.75 0.11
O -1.96 -1.71 0.55
C -0.43 0.18 0.84
C 0.92 -0.48 1.06
C 1.39 -1.63 0.28
O 0.92 -1.78 1.62
H -1.06 2.17 0.22
H -2.01 -0.79 -1.91
H -0.85 0.43 1.81
H 1.67 0.19 1.47
H 0.75 -2.07 -0.47
H 2.45 -1.77 0.14

18
N#C[C@H]1C(=O)NC(=O)[C@H]1[C@@H]1CO1 conformer 4, 2.53 kcal/mol
N 0.05 -2.11 2.10
C -0.22 -1.04 1.76
C -0.56 0.31 1.29
C 0.55 1.28 1.72
O 0.79 1.64 2.84
N 1.23 1.63 0.58
C 0.69 1.14 -0.61
O 1.17 1.32 -1.69
C -0.61 0.42 -0.25
C -0.86 -0.89 -0.96
C 0.11 -1.56 -1.83
O -0.99 -0.83 -2.37
H -1.49 0.61 1.77
H 2.05 2.22 0.59
H -1.41 1.11 -0.52
H -1.61 -1.50 -0.47
H 1.07 -1.11 -2.00
H 0.04 -2.64 -1.94

N#C[C@H]1C(=O)NC(=O)[C@@H]1CF

1: C7-C9-C10-F11 -66° | 0.00
2: C7-C9-C10-F11 -178° | 1.82
3: C7-C9-C10-F11 75° | 4.17

16
N#C[C@H]1C(=O)NC(=O)[C@@H]1CF conformer 1, 0.00 kcal/mol
N -3.24 -0.54 0.76
C -2.24 -0.28 0.25
C -0.94 0.02 -0.35
C -0.74 1.52 -0.57
O -1.52 2.30 -1.06
N 0.54 1.81 -0.14
C 1.22 0.76 0.44
O 2.35 0.78 0.84
C 0.26 -0.43 0.50
C 0.92 -1.70 0.02
F 1.23 -1.56 -1.33
H -0.90 -0.44 -1.34
H 0.95 2.73 -0.25
H -0.03 -0.55 1.54
H 0.26 -2.55 0.14
H 1.85 -1.86 0.56

16
N#C[C@H]1C(=O)NC(=O)[C@@H]1CF conformer 2, 1.82 kcal/mol
N -1.35 0.66 -3.01
C -0.64 0.44 -2.13
C 0.22 0.17 -0.98
C 0.86 1.47 -0.46
O 1.53 2.24 -1.08
N 0.55 1.56 0.89
C -0.24 0.53 1.38
O -0.59 0.42 2.52
C -0.54 -0.41 0.23
C -0.09 -1.81 0.60
F -0.33 -2.65 -0.47
H 1.03 -0.49 -1.30
H 0.88 2.32 1.46
H -1.62 -0.41 0.06
H 0.98 -1.84 0.82
H -0.65 -2.18 1.46

16
N#C[C@H]1C(=O)NC(=O)[C@@H]1CF conformer 3, 4.17 kcal/mol
N 0.50 -2.25 2.42
C 0.48 -1.66 1.43
C 0.45 -0.87 0.21
C -0.35 -1.54 -0.91
O -0.32 -2.69 -1.23
N -1.08 -0.53 -1.52
C -0.98 0.71 -0.91
O -1.45 1.73 -1.34
C -0.18 0.52 0.37
C 0.84 1.61 0.63
F 0.21 2.76 1.05
H 1.47 -0.78 -0.17
H -1.63 -0.69 -2.35
H -0.89 0.52 1.20
H 1.53 1.30 1.41
H 1.40 1.84 -0.28

N#C[C@H]1C(=O)NC(=O)[C@H]1N

1: C7-C9-N10-H14 61° | 0.00
2: C7-C9-N10-H14 -39° | 1.52

15
N#C[C@H]1C(=O)NC(=O)[C@H]1N conformer 1, 0.00 kcal/mol
N 2.14 -0.34 -1.97
C 1.41 0.24 -1.28
C 0.47 0.89 -0.37
C -0.90 0.97 -1.07
O -1.22 1.74 -1.93
N -1.67 -0.03 -0.53
C -1.08 -0.72 0.52
O -1.52 -1.69 1.07
C 0.20 0.04 0.88
N 1.32 -0.75 1.32
H 0.83 1.89 -0.15
H -2.59 -0.26 -0.89
H -0.08 0.72 1.69
H 1.62 -1.40 0.60
H 1.06 -1.30 2.13

15
N#C[C@H]1C(=O)NC(=O)[C@H]1N conformer 2, 1.52 kcal/mol
N -0.30 3.01 0.38
C -0.01 1.99 -0.08
C 0.39 0.72 -0.67
C 1.69 0.24 -0.00
O 2.78 0.71 -0.12
N 1.35 -0.85 0.79
C 0.03 -1.23 0.70
O -0.51 -2.07 1.37
C -0.62 -0.43 -0.42
N -1.94 -0.02 -0.02
H 0.59 0.88 -1.73
H 2.02 -1.30 1.40
H -0.59 -1.08 -1.30
H -2.37 -0.77 0.50
H -2.52 0.21 -0.81